**Calculated enthalpies of homolysis (isolated molecules, 298.15 K, ±0.6 kcal/mol)**

CSCC(=O)OC(C)C[N+](=O)[O-]:

bond: radicals formed; enthalpy of homolysis (kcal/mol)
C-S: [CH3] (methyl radical) + CC(C[N+](=O)[O-])OC(=O)C[S]; 75.3
C-S: C[S] + [CH2]C(=O)OC(C)C[N+](=O)[O-]; 68.6
C-C: [CH2]SC + CC(C[N+](=O)[O-])O[C]=O; 86.1
C-O: CSC[C]=O + CC([O])C[N+](=O)[O-]; 100.9
C-O: CSCC([O])=O + C[CH]C[N+](=O)[O-]; 86.5
C-C: CSCC(=O)O[CH]C[N+](=O)[O-] + [CH3] (methyl radical); 90.0
C-C: C[CH]OC(=O)CSC + [CH2][N+](=O)[O-]; 88.9
C-H: [CH2]SCC(=O)OC(C)C[N+](=O)[O-] + [H] (hydrogen atom); 94.6
C-H: CS[CH]C(=O)OC(C)C[N+](=O)[O-] + [H] (hydrogen atom); 85.9
C-H: CSCC(=O)O[C](C)C[N+](=O)[O-] + [H] (hydrogen atom); 98.4
C-H: [CH2]C(C[N+](=O)[O-])OC(=O)CSC + [H] (hydrogen atom); 103.4
C-H: CSCC(=O)OC(C)[CH][N+](=O)[O-] + [H] (hydrogen atom); 98.6
C-N: [CH2]C(C)OC(=O)CSC + O=[N+][O-]; 61.5

CN(C)CC(=O)Nc1cccc(N)c1:

C-N: [CH3] (methyl radical) + C[N]CC(=O)Nc1cccc(N)c1; 78.3
C-N: C[N]C + [CH2]C(=O)Nc1cccc(N)c1; 78.4
C-C: [CH2]N(C)C + Nc1cccc(N[C]=O)c1; 81.9
C-N: CN(C)C[C]=O + [NH]c1cccc(N)c1; 86.1
C-N: CN(C)CC([NH])=O + Nc1c[c]ccc1; 115.1
C-N: CN(C)CC(=O)Nc1c[c]ccc1 + [NH2] (amino radical); 104.6
C-H: [CH2]N(C)CC(=O)Nc1cccc(N)c1 + [H] (hydrogen atom); 93.8
C-H: CN(C)[CH]C(=O)Nc1cccc(N)c1 + [H] (hydrogen atom); 86.5
N-H: CN(C)CC(=O)[N]c1cccc(N)c1 + [H] (hydrogen atom); 100.8
C-H: CN(C)CC(=O)Nc1[c]ccc(N)c1 + [H] (hydrogen atom); 114.3
C-H: CN(C)CC(=O)Nc1c[c]cc(N)c1 + [H] (hydrogen atom); 112.6
C-H: CN(C)CC(=O)Nc1cc[c]c(N)c1 + [H] (hydrogen atom); 113.9
N-H: CN(C)CC(=O)Nc1cccc([NH])c1 + [H] (hydrogen atom); 91.3
C-H: CN(C)CC(=O)Nc1[c]c(N)ccc1 + [H] (hydrogen atom); 114.0

NC(CCc1ccccc1)CC(=O)O:

C-N: [NH2] (amino radical) + O=C(O)C[CH]CCc1ccccc1; 88.1
C-C: N[CH]CC(=O)O + [CH2]Cc1ccccc1; 83.7
C-C: [CH2]C(N)CC(=O)O + [CH2]c1ccccc1 (benzyl radical); 78.4
C-C: [CH2]CC(N)CC(=O)O + [c]1ccccc1 (phenyl radical); 102.6
C-C: N[CH]CCc1ccccc1 + [CH2]C(=O)O; 80.7
C-C: [CH2]C(N)CCc1ccccc1 + O=[C]O; 94.7
C-O: NC(C[C]=O)CCc1ccccc1 + [OH] (hydroxyl radical); 110.2
N-H: [NH]C(CCc1ccccc1)CC(=O)O + [H] (hydrogen atom); 101.0
C-H: N[C](CCc1ccccc1)CC(=O)O + [H] (hydrogen atom); 91.9
C-H: NC([CH]Cc1ccccc1)CC(=O)O + [H] (hydrogen atom); 99.5
C-H: NC(C[CH]c1ccccc1)CC(=O)O + [H] (hydrogen atom); 88.8
C-H: NC(CCc1[c]cccc1)CC(=O)O + [H] (hydrogen atom); 112.7
C-H: NC(CCc1c[c]ccc1)CC(=O)O + [H] (hydrogen atom); 113.0
C-H: NC(CCc1cc[c]cc1)CC(=O)O + [H] (hydrogen atom); 113.5
C-H: NC([CH]C(=O)O)CCc1ccccc1 + [H] (hydrogen atom); 96.5
O-H: NC(CCc1ccccc1)CC([O])=O + [H] (hydrogen atom); 110.6